## Geometry and vibrations of C#CCC(=C)CO/C=C\C(=O)OC, C10H12O3 (calculated, isolated molecules, Å, at the energy minimum)

Vibrational wavenumbers, cm⁻¹: 19, 33, 42, 65, 86, 117, 150, 159, 174, 233, 284, 321, 328, 372, 376, 403, 410, 514, 583, 618, 640, 656, 728, 752, 787, 822, 842, 903, 938, 955, 965, 978, 991, 1016, 1048, 1068, 1135, 1186, 1208, 1224, 1251, 1260, 1280, 1324, 1383, 1392, 1447, 1457, 1474, 1482, 1495, 1503, 1509, 1700, 1710, 1776, 2180, 3028, 3036, 3063, 3063, 3109, 3135, 3144, 3148, 3177, 3230, 3243, 3464
Zero-point energy: 5.430 eV
Entropy at 298.15 K (vibrations below 60 cm^-1 counted as 60): 503.1 J/(mol K)
Rotational constants (GHz): 1.197, 0.422, 0.347

25
C#CCC(=C)CO/C=C\C(=O)OC C10H12O3
C 2.9745 2.8927 -0.3023
C 2.5399 1.7689 -0.3198
C 2.0178 0.4074 -0.3280
C 1.9593 -0.2442 1.0323
C 2.3562 0.3321 2.1655
C 1.3894 -1.6314 1.0237
O 0.1100 -1.6464 0.3840
C -0.8827 -1.1216 1.1168
C -1.9873 -0.5778 0.5899
C -2.1886 -0.3500 -0.8471
O -1.3537 -0.4192 -1.7165
O -3.4722 -0.0100 -1.0873
C -3.7601 0.2515 -2.4629
H 3.3539 3.8840 -0.3012
H 1.0174 0.3941 -0.7690
H 2.6343 -0.2103 -0.9873
H 2.7796 1.3259 2.1705
H 2.2710 -0.1906 3.1086
H 1.3081 -2.0248 2.0400
H 2.0013 -2.3067 0.4279
H -0.7658 -1.1984 2.1944
H -2.7779 -0.2772 1.2582
H -3.5298 -0.6198 -3.0706
H -3.1746 1.0953 -2.8187
H -4.8197 0.4766 -2.5012